**Geometry, calculated (gas phase, Å, at the energy minimum)**

O/N=C(\O[C@]12CCO[C@H]1CNC2)c1ccccc1, C13H16N2O3:

34
O/N=C(\O[C@]12CCO[C@H]1CNC2)c1ccccc1 C13H16N2O3
O 0.51 -2.78 0.48
N 0.93 -2.12 -0.68
C 0.30 -1.02 -0.88
O -0.66 -0.47 -0.11
C -0.53 -0.32 1.32
C -1.39 -1.33 2.09
C -2.59 -0.50 2.51
O -2.04 0.79 2.77
C -1.16 1.05 1.69
C 0.00 1.89 2.19
N 0.96 0.94 2.75
C 0.93 -0.17 1.79
C 0.61 -0.25 -2.11
C 0.17 1.06 -2.24
C 0.48 1.80 -3.38
C 1.23 1.22 -4.40
C 1.66 -0.10 -4.28
C 1.35 -0.83 -3.14
H 1.07 -3.56 0.47
H -0.84 -1.68 2.96
H -1.63 -2.18 1.46
H -3.33 -0.44 1.71
H -3.07 -0.84 3.43
H -1.71 1.47 0.84
H 0.48 2.41 1.35
H -0.31 2.63 2.92
H 0.59 0.61 3.64
H 1.33 -1.08 2.23
H 1.56 0.11 0.94
H -0.41 1.51 -1.44
H 0.14 2.82 -3.47
H 1.46 1.79 -5.28
H 2.23 -0.55 -5.07
H 1.68 -1.86 -3.04

Rotational constants (GHz): 0.802, 0.275, 0.242

O/N=C(\O[C@]12CCO[C@@H]1CNC2)c1ccccc1, C13H16N2O3:

34
O/N=C(\O[C@]12CCO[C@@H]1CNC2)c1ccccc1 C13H16N2O3
O -1.43 -2.01 -1.65
N -0.19 -2.18 -1.00
C 0.03 -1.25 -0.15
O -0.75 -0.20 0.16
C -1.35 0.64 -0.86
C -0.42 0.81 -2.04
C 0.64 1.78 -1.45
O 0.09 2.36 -0.24
C -1.28 2.05 -0.30
C -2.13 1.96 0.94
N -3.27 1.15 0.42
C -2.85 0.44 -0.82
C 1.26 -1.34 0.67
C 1.73 -0.21 1.35
C 2.89 -0.29 2.11
C 3.59 -1.48 2.20
C 3.12 -2.61 1.53
C 1.96 -2.55 0.77
H -1.44 -2.78 -2.23
H -0.97 1.29 -2.86
H 0.01 -0.11 -2.41
H 1.55 1.26 -1.17
H 0.89 2.58 -2.15
H -1.79 2.71 -1.01
H -2.49 2.93 1.29
H -1.59 1.47 1.75
H -3.54 0.47 1.12
H -3.32 0.91 -1.69
H -3.14 -0.60 -0.80
H 1.18 0.72 1.27
H 3.25 0.59 2.62
H 4.49 -1.54 2.79
H 3.66 -3.55 1.60
H 1.59 -3.42 0.25

Rotational constants (GHz): 0.745, 0.322, 0.276